Enthalpies of isomers, calculated (gas phase, 298.15 K):

C6H12O2SSi (±1.9 kJ/mol):

isomer	ΔH relative to the lowest isomer listed (kJ/mol)
C[S@](=O)[C@H]1CC[C@H]([SiH3])C1=O	154.8
C=CO[C@H]([SiH3])/C=C/[S@](C)=O	332.4
CS(=O)(=O)C1=CCC[C@H]1[SiH3]	169.0
CS(=O)(=O)/C=C/[C@H]1C[C@@H]1[SiH3]	251.9
C=C[C@H]([SiH3])O/C=C/[S@@](C)=O	339.7
CSC(=O)C(=O)[Si](C)(C)C	0.0
CC(=O)CCOC(=S)C[SiH3]	120.7

C8H10O2 (±0.8 kJ/mol):

isomer	ΔH relative to the lowest isomer listed (kJ/mol)
CC#C/C=C\CC(=O)OC	0.0
CC#C/C=C/CC(=O)OC	3.8

C10H9BrF3NO (±3 kJ/mol):

isomer	ΔH relative to the lowest isomer listed (kJ/mol)
NC(=O)[C@H](Br)Cc1ccc(C(F)(F)F)cc1	0.0
NC(=O)C[C@H](Br)c1ccc(C(F)(F)F)cc1	0.9
N=C(Cc1ccc(C(F)(F)F)cc1)OCBr	97.3
O=C(CBr)NCc1ccc(C(F)(F)F)cc1	30.3